# Reaction thermochemistry, computed (isolated molecules, 298.15 K, from a machine-learned potential, ±2 kJ/mol)

reaction: type; heat of reaction (kJ/mol); ΔG (kJ/mol)
- C=C(C)C1=CCC1 + C (methane) -> C=CC (propene) + CC1=CCC1: exchange of groups with methane; 39.7; 30.6
- C=C(C)C1=CCC1 + C=CC=C (1,3-butadiene) -> CC1(C2=CCC2)CC=CCC1: Diels-Alder reaction with 1,3-butadiene; -147.0; -83.9
- C=C(C)C1=CCC1 + ClCl (chlorine) -> C=C(C)C1=CCC1Cl + Cl (hydrogen chloride): chlorination of a saturated carbon; -129.1; -127.1
- C=C(C)C1=CCC1 + Br (hydrogen bromide) -> CC(C)(Br)C1=CCC1: addition of hydrogen bromide to the C=C bond; -64.1; -18.4
- C=C(C)C1=CCC1 + BrBr (bromine) -> C=C(C)C1(Br)CCC1Br: addition of bromine to the C=C bond; -118.8; -68.4
- C=C(C)C1=CCC1 + C=C (ethylene) -> CC1=C2CCC2CCC1: Diels-Alder reaction with ethylene; -164.6; -105.5
- C=C(C)C1=CCC1 + Br (hydrogen bromide) -> C=C(C)C1CCC1Br: addition of hydrogen bromide to the C=C bond; -70.8; -24.7
- C=C(C)C1=CCC1 + [H][H] (hydrogen) -> C=C(C)C1CCC1 (isopropenylcyclobutane): hydrogenation of the C=C bond; -110.8; -73.0
- NS(=O)(=O)C1CNNC1 + ClCl (chlorine) -> NS(=O)(=O)C1(Cl)CNNC1 + Cl (hydrogen chloride): chlorination of a saturated carbon; -112.0; -108.5
- NS(=O)(=O)C1CNNC1 + ClCl (chlorine) -> NS(=O)(=O)C1CNNC1Cl + Cl (hydrogen chloride): chlorination of a saturated carbon; -123.8; -121.2
- CS(=O)(=O)CC(O)CN + ClCl (chlorine) -> NCC(O)CS(=O)(=O)CCl + Cl (hydrogen chloride): chlorination of a saturated carbon; -92.6; -89.8
- CS(=O)(=O)CC(O)CN -> CS(=O)(=O)C=CCN + O (water): loss of water; 64.9; 15.6
- CS(=O)(=O)CC(O)CN + ClCl (chlorine) -> CS(=O)(=O)C(Cl)C(O)CN + Cl (hydrogen chloride): chlorination of a saturated carbon; -98.4; -92.6
- CS(=O)(=O)CC(O)CN + C (methane) -> CC(O)CS(C)(=O)=O + CN (methylamine): exchange of groups with methane; 26.7; 18.6
- CS(=O)(=O)CC(O)CN + C (methane) -> CC(O)CN + CS(C)(=O)=O (dimethyl sulfone): exchange of groups with methane; 16.5; 8.5
- CS(=O)(=O)CC(O)CN -> CS(=O)(=O)CC=CN + O (water): loss of water; 20.7; -25.7
- CS(=O)(=O)CC(O)CN -> CS(=O)(=O)CC(=O)CN + [H][H] (hydrogen): loss of hydrogen from the alcohol; 74.8; 37.7